## Reaction enthalpies from bond strengths (computed, isolated molecules, 298.15 K, bond dissociation enthalpies in kcal/mol, ±0.5 kcal/mol)

O=CC(O)C(O)Br + Br -> O=CC(O)Br + OCBr
Broken: C-C in O=CC(O)C(O)Br 68.9, Br-H in Br 87.2
Formed: C-Br in O=CC(O)Br 51.7, C-H in OCBr 96.0
ΔH = 156.1 - 147.7 = 8.4 kcal/mol